Six-legged bug cut from germanium, Ge28H36, heated, 1.5 ps at each temperature, computed:

temperature (K)  bonds left from before heating  pieces  outcome
300              100%                            1       holds its shape
700              100%                            1       holds its shape
1100             100%                            1       holds its shape
1600             100%                            1       holds its shape
2200             97%                             1       holds its shape


Snake cut from gold, Au32:

Root-mean-square spreads of the atoms along three axes (Å): as cut 7.0 × 2.1 × 1.1, relaxed 3.2 × 1.9 × 1.8

Energy released: 16.9 eV, error not measured

As cut (Å):
Au (-2.03, 2.01, -0.02); Au (-0.03, -0.00, 0.01); Au (0.01, 2.03, -2.03); Au (0.00, 4.05, -0.00); Au (2.02, 2.06, -0.01); Au (2.02, 4.03, -2.01); Au (2.04, 6.10, -0.00); Au (4.07, 4.07, -0.00); Au (4.06, 6.06, -2.01); Au (6.09, 2.01, 0.02); Au (6.10, 4.03, -2.05); Au (6.08, 6.04, 0.02); Au (8.08, 0.01, -0.01); Au (8.05, 2.04, -2.05); Au (8.10, 4.07, -0.02); Au (10.08, -1.98, 0.01); Au (10.11, 0.01, -2.02); Au (10.13, 2.02, 0.02); Au (12.11, -4.07, -0.02); Au (12.15, -2.00, -2.03); Au (12.15, -0.00, 0.00); Au (14.16, -4.04, -2.05); Au (14.19, -2.04, 0.02); Au (16.16, -4.04, 0.02); Au (16.21, -2.05, -1.99); Au (16.17, -0.01, 0.01); Au (18.20, -4.03, -2.03); Au (18.21, -1.99, 0.02); Au (18.20, -0.01, -2.03); Au (18.21, -0.02, 2.01); Au (20.25, -2.07, -2.04); Au (20.20, 0.02, 0.01)

Relaxed (Å):
Au (3.74, 2.52, -0.08); Au (4.56, 0.11, -1.21); Au (5.59, 2.45, -2.06); Au (6.06, 3.77, 0.44); Au (5.70, 1.12, 1.12); Au (7.00, 4.71, -1.95); Au (8.57, 4.76, 0.32); Au (8.22, 2.29, 1.23); Au (9.70, 4.58, -2.12); Au (7.75, -0.20, 2.19); Au (8.13, 2.47, -3.00); Au (10.62, 2.85, -0.14); Au (6.78, -1.07, -0.20); Au (6.87, 0.10, -2.66); Au (9.13, 0.61, -0.90); Au (9.24, -1.86, 0.66); Au (8.63, -1.97, -2.01); Au (10.33, 0.57, 1.58); Au (11.13, -2.77, -1.06); Au (10.71, -2.30, -3.71); Au (9.44, 0.11, -3.65); Au (13.23, -2.50, -2.85); Au (11.79, -1.85, 1.37); Au (13.76, -2.80, -0.22); Au (12.17, -0.01, -3.18); Au (10.84, 2.32, -2.93); Au (14.29, -0.43, -1.50); Au (14.23, -0.60, 1.27); Au (12.99, 1.96, -1.47); Au (12.41, -0.01, 3.23); Au (15.19, 1.62, 0.06); Au (12.72, 1.74, 1.18)


Stick-man cut from different solids and heated, 1.5 ps at each temperature:

cut from           atoms       300 K                         700 K                         1100 K                        1600 K                        2200 K
silver chloride    Ag24Cl24    loses its shape without heat  loses its shape without heat  loses its shape without heat  loses its shape without heat  loses its shape without heat
potassium bromide  K26Br26     loses its shape without heat  loses its shape without heat  loses its shape without heat  loses its shape without heat  loses its shape without heat
germanium          Ge47H56     holds its shape               holds its shape               holds its shape               holds its shape               loses a piece
diamond            C44H52      holds its shape               holds its shape               holds its shape               holds its shape               holds its shape
gold               Au48        loses its shape without heat  loses its shape without heat  loses its shape without heat  loses its shape without heat  loses its shape without heat
zinc oxide         Zn14O14     loses its shape without heat  loses its shape without heat  loses its shape without heat  loses its shape without heat  loses its shape without heat
calcium oxide      Ca25O25     bends but holds               bends but holds               bends but holds               rearranges                    rearranges
copper             Cu46        loses its shape without heat  loses its shape without heat  loses its shape without heat  loses its shape without heat  loses its shape without heat
table salt         Na24Cl24    bends but holds               bends but holds               rearranges                    loses its order               loses its order
zinc sulfide       Zn13S13     loses its shape without heat  loses its shape without heat  loses its shape without heat  loses its shape without heat  loses its shape without heat
silicon            H52Si41     holds its shape               holds its shape               holds its shape               holds its shape               holds its shape
magnesium oxide    Mg20O20     bends but holds               bends but holds               bends but holds               rearranges                    rearranges
silicon carbide    C25H64Si25  holds its shape               holds its shape               holds its shape               holds its shape               bends but holds
silver             Ag48        loses its shape without heat  loses its shape without heat  loses its shape without heat  loses its shape without heat  loses its shape without heat